**Reaction thermochemistry (calculated, gas phase, 298.15 K, machine-learned potential, ±1.9 kJ/mol)**

reaction: type | ΔH (kJ/mol) | ΔG (kJ/mol)
- N#CC(O)CO = C=C(O)C#N + water, O: loss of water | 26 | -22
- N#CC(O)CO + methane, C = hydrogen cyanide, C#N + CC(O)CO: exchange of groups with methane | 19 | 17
- N#CC(O)CO = N#CC(=O)CO + hydrogen, [H][H]: loss of hydrogen from the alcohol | 88 | 50
- N#CC(O)CO + chlorine, ClCl = N#CC(O)C(O)Cl + hydrogen chloride, Cl: chlorination of a saturated carbon | -132 | -128